Enthalpies of homolysis, calculated (isolated molecules, 298.15 K, ±2 kJ/mol)

CC(C)(C)CNS(=O)(=O)Cc1ccccc1:

| bond | radicals formed | enthalpy of homolysis (kJ/mol) |
| --- | --- | --- |
| C-H | CC(C)(C)CNS(=O)(=O)Cc1c[c]ccc1 + [H] | 472.4 |
| C-H | CC(C)(C)CNS(=O)(=O)Cc1cc[c]cc1 + [H] | 472.3 |
| C-H | CC(C)(C)CNS(=O)(=O)Cc1[c]cccc1 + [H] | 470.9 |
| C-C | [CH2]S(=O)(=O)NCC(C)(C)C + [c]1ccccc1 | 444.3 |
| C-H | [CH2]C(C)(C)CNS(=O)(=O)Cc1ccccc1 + [H] | 429.7 |
| N-H | CC(C)(C)C[N]S(=O)(=O)Cc1ccccc1 + [H] | 418.1 |
| C-H | CC(C)(C)[CH]NS(=O)(=O)Cc1ccccc1 + [H] | 396.6 |
| C-H | CC(C)(C)CNS(=O)(=O)[CH]c1ccccc1 + [H] | 385.0 |
| C-N | [CH2]C(C)(C)C + [NH]S(=O)(=O)Cc1ccccc1 | 382.0 |
| C-C | [CH3] + C[C](C)CNS(=O)(=O)Cc1ccccc1 | 369.6 |
| C-C | C[C](C)C + [CH2]NS(=O)(=O)Cc1ccccc1 | 354.3 |
| N-S | CC(C)(C)C[NH] + O=[S](=O)Cc1ccccc1 | 316.0 |
| C-S | CC(C)(C)CN[S](=O)=O + [CH2]c1ccccc1 | 265.9 |

C=CC(OCC=CC1CCC1)C(C)C:

| bond | radicals formed | enthalpy of homolysis (kJ/mol) |
| --- | --- | --- |
| C-H | [CH]=CC(OCC=CC1CCC1)C(C)C + [H] | 464.5 |
| C-H | C=CC(OC[C]=CC1CCC1)C(C)C + [H] | 458.9 |
| C-H | C=[C]C(OCC=CC1CCC1)C(C)C + [H] | 454.6 |
| C-H | C=CC(OCC=[C]C1CCC1)C(C)C + [H] | 454.5 |
| C-C | [CH]=CCOC(C=C)C(C)C + [CH]1CCC1 | 430.1 |
| C-H | [CH2]C(C)C(C=C)OCC=CC1CCC1 + [H] | 425.8 |
| C-H | C=CC(OCC=CC1[CH]CC1)C(C)C + [H] | 421.0 |
| C-H | C=CC(OCC=CC1C[CH]C1)C(C)C + [H] | 419.6 |
| C-H | C=CC(OCC=CC1CCC1)[C](C)C + [H] | 409.5 |
| C-C | [CH2]OC(C=C)C(C)C + [CH]=CC1CCC1 | 407.9 |
| C-C | [CH]=C + CC(C)[CH]OCC=CC1CCC1 | 406.9 |
| C-C | C=CC([CH]C)OCC=CC1CCC1 + [CH3] | 372.5 |
| C-H | C=CC(OCC=C[C]1CCC1)C(C)C + [H] | 361.0 |
| C-H | C=C[C](OCC=CC1CCC1)C(C)C + [H] | 352.4 |
| C-H | C=CC(O[CH]C=CC1CCC1)C(C)C + [H] | 340.6 |
| C-O | C=C[CH]C(C)C + [O]CC=CC1CCC1 | 306.1 |
| C-O | C=CC([O])C(C)C + [CH2]C=CC1CCC1 | 297.8 |
| C-C | C=C[CH]OCC=CC1CCC1 + C[CH]C | 294.2 |

O=CC=CC(=O)OC[SiH3]:

| bond | radicals formed | enthalpy of homolysis (kJ/mol) |
| --- | --- | --- |
| C-H | O=CC=[C]C(=O)OC[SiH3] + [H] | 471.4 |
| C-H | O=C[C]=CC(=O)OC[SiH3] + [H] | 463.0 |
| C-C | [CH]=CC=O + O=[C]OC[SiH3] | 437.4 |
| C-C | [CH]=O + [CH]=CC(=O)OC[SiH3] | 404.6 |
| C-H | O=CC=CC(=O)O[CH][SiH3] + [H] | 391.2 |
| C-O | O=[C]C=CC=O + [O]C[SiH3] | 390.8 |
| Si-H | O=CC=CC(=O)OC[SiH2] + [H] | 388.7 |
| C-H | O=[C]C=CC(=O)OC[SiH3] + [H] | 380.5 |
| C-O | [O]C(=O)C=CC=O + [CH2][SiH3] | 351.8 |
| C-Si | [CH2]OC(=O)C=CC=O + [SiH3] | 339.9 |

NNC1CSCN1:

| bond | radicals formed | enthalpy of homolysis (kJ/mol) |
| --- | --- | --- |
| N-H | NNC1CSC[N]1 + [H] | 396.0 |
| C-H | NN[C]1CSCN1 + [H] | 390.8 |
| C-H | NNC1[CH]SCN1 + [H] | 378.8 |
| C-H | NNC1CS[CH]N1 + [H] | 370.8 |
| N-H | [NH]NC1CSCN1 + [H] | 344.1 |
| N-H | N[N]C1CSCN1 + [H] | 333.7 |
| N-N | [NH2] + [NH]C1CSCN1 | 278.6 |
| C-N | [NH]N + [CH]1CSCN1 | 274.2 |